Electron affinities of radicals (calculated, gas phase, 298.15 K, ±1.9 kJ/mol)

{"radical": "[CH2]C(=O)NCOC=C", "anion": "C=COCNC([CH2-])=O", "electron_affinity_kj_per_mol": 176.3}
{"radical": "C=COC[N]C(C)=O", "anion": "C=COC[N-]C(C)=O", "electron_affinity_kj_per_mol": 296.9}